**Acidities (calculated, isolated molecules, 298.15 K, ±2 kJ/mol)**

CS(=O)(=O)c1nc(-c2ccccc2)cs1

ion formed: atom; deprotonation enthalpy (kJ/mol)
[CH2-]S(=O)(=O)c1nc(-c2ccccc2)cs1: C; 1485

CS(=O)(=O)c1nc(C(=O)O)cs1

CS(=O)(=O)c1nc(C(=O)[O-])cs1: O; 1380
[CH2-]S(=O)(=O)c1nc(C(=O)O)cs1: C; 1449

CS(=O)(=O)c1nc(C2CC2)cs1

[CH2-]S(=O)(=O)c1nc(C2CC2)cs1: C; 1494

CS(=O)(=O)c1nc(C=O)cs1

[CH2-]S(=O)(=O)c1nc(C=O)cs1: C; 1471